**Calculated conformers (isolated molecules, atoms numbered as in the SMILES, hydrogens last, from a machine-learned potential, ±0.1 kcal/mol)**

CN(COC(F)(F)F)c1cnc(/C=N\O)[nH]1

conformer: shape | ΔE (kcal/mol)
- 1: C1-N2-C3-O4 66°; N2-C3-O4-C5 -130°; C3-O4-C5-F6 -179°; C1-N2-C9-C10 -112°; N11-C12-C13-N14 -180°; hydrogen bond N16-H···O15 2.08 Å | 0.00
- 2: C1-N2-C3-O4 64°; N2-C3-O4-C5 167°; C3-O4-C5-F6 176°; C1-N2-C9-C10 -119°; N11-C12-C13-N14 180°; hydrogen bond N16-H···O15 2.08 Å | 0.14
- 3: C1-N2-C3-O4 -75°; N2-C3-O4-C5 -155°; C3-O4-C5-F6 -177°; C1-N2-C9-C10 -25°; N11-C12-C13-N14 178°; hydrogen bond N16-H···O15 2.04 Å | 0.17
- 4: C1-N2-C3-O4 -135°; N2-C3-O4-C5 90°; C3-O4-C5-F6 -175°; C1-N2-C9-C10 -4°; N11-C12-C13-N14 180°; hydrogen bond N16-H···O15 2.08 Å | 1.10

CN(COC(F)F)[C@H]1CCNC[C@H]1O

- 1: C1-N2-C3-O4 -67°; N2-C3-O4-C5 -172°; C3-O4-C5-F6 -56°; C1-N2-C8-C9 171°; C12-C13-O14-H30 156°; N2 on C8 equatorial; O14 on C13 axial; hydrogen bond O14-H···N2 2.19 Å | 0.00
- 2: C1-N2-C3-O4 69°; N2-C3-O4-C5 169°; C3-O4-C5-F6 71°; C1-N2-C8-C9 49°; C12-C13-O14-H30 152°; N2 on C8 equatorial; O14 on C13 axial; hydrogen bond O14-H···N2 2.20 Å | 2.65
- 3: C1-N2-C3-O4 137°; N2-C3-O4-C5 -63°; C3-O4-C5-F6 -76°; C1-N2-C8-C9 71°; C12-C13-O14-H30 -160°; N2 on C8 equatorial; O14 on C13 axial; hydrogen bond O14-H···O4 1.95 Å | 3.85
- 4: C1-N2-C3-O4 -78°; N2-C3-O4-C5 156°; C3-O4-C5-F6 -64°; C1-N2-C8-C9 37°; C12-C13-O14-H30 162°; N2 on C8 equatorial; O14 on C13 axial; hydrogen bond O14-H···N2 2.21 Å | 3.99

CN(COC(F)F)[C@H]1CCNC[C@@H]1O

- 1: C1-N2-C3-O4 66°; N2-C3-O4-C5 180°; C3-O4-C5-F6 -59°; C1-N2-C8-C9 -47°; C12-C13-O14-H30 -161°; N2 on C8 equatorial; O14 on C13 equatorial; hydrogen bond O14-H···N2 2.25 Å | 0.00
- 2: C1-N2-C3-O4 67°; N2-C3-O4-C5 -166°; C3-O4-C5-F6 62°; C1-N2-C8-C9 -46°; C12-C13-O14-H30 -160°; N2 on C8 equatorial; O14 on C13 equatorial; hydrogen bond O14-H···N2 2.24 Å | 0.66
- 3: C1-N2-C3-O4 66°; N2-C3-O4-C5 -164°; C3-O4-C5-F6 172°; C1-N2-C8-C9 -47°; C12-C13-O14-H30 -161°; N2 on C8 equatorial; O14 on C13 equatorial; hydrogen bond O14-H···N2 2.26 Å | 1.42
- 4: C1-N2-C3-O4 68°; N2-C3-O4-C5 172°; C3-O4-C5-F6 70°; C1-N2-C8-C9 -45°; C12-C13-O14-H30 -162°; N2 on C8 equatorial; O14 on C13 equatorial; hydrogen bond O14-H···N2 2.25 Å | 1.51
- 5: C1-N2-C3-O4 64°; N2-C3-O4-C5 174°; C3-O4-C5-F6 72°; C1-N2-C8-C9 140°; C12-C13-O14-H30 162°; N2 on C8 equatorial; O14 on C13 equatorial; hydrogen bond O14-H···O4 2.06 Å | 3.42

CN(CO[C@H]1[C@H](Cc2ccnnc2)C[C@]1(S)Cl)[C@H](NO)S(N)(=O)=O

- 1: C1-N2-C3-O4 138°; N2-C3-O4-C5 -144°; C3-O4-C5-C6 162°; C5-C6-C7-C8 54°; C6-C7-C8-C9 -106°; hydrogen bond O20-H···N11 2.07 Å; hydrogen bond N22-H···O20 2.16 Å; hydrogen bond N22-H···O4 2.03 Å | 0.00
- 2: C1-N2-C3-O4 -56°; N2-C3-O4-C5 -151°; C3-O4-C5-C6 171°; C5-C6-C7-C8 -173°; C6-C7-C8-C9 -83° | 5.22
- 3: C1-N2-C3-O4 -71°; N2-C3-O4-C5 -168°; C3-O4-C5-C6 167°; C5-C6-C7-C8 -171°; C6-C7-C8-C9 97°; hydrogen bond O20-H···O23 2.28 Å | 6.10
- 4: C1-N2-C3-O4 66°; N2-C3-O4-C5 179°; C3-O4-C5-C6 -2°; C5-C6-C7-C8 74°; C6-C7-C8-C9 -97°; hydrogen bond N22-H···O4 2.07 Å | 6.38
- 5: C1-N2-C3-O4 88°; N2-C3-O4-C5 -72°; C3-O4-C5-C6 178°; C5-C6-C7-C8 -174°; C6-C7-C8-C9 -87°; hydrogen bond N22-H···O4 1.95 Å | 7.37

CN(CO[C@H]1[C@H](Cc2ccnnc2)C[C@@]1(S)Cl)[C@H](NO)S(N)(=O)=O

- 1: C1-N2-C3-O4 -175°; N2-C3-O4-C5 -115°; C3-O4-C5-C6 -174°; C5-C6-C7-C8 63°; C6-C7-C8-C9 74°; hydrogen bond O20-H···N12 1.88 Å; hydrogen bond N22-H···O20 2.15 Å | 0.00
- 2: C1-N2-C3-O4 124°; N2-C3-O4-C5 -65°; C3-O4-C5-C6 168°; C5-C6-C7-C8 -47°; C6-C7-C8-C9 -92°; hydrogen bond O20-H···O4 1.96 Å; hydrogen bond N22-H···O20 2.27 Å | 3.76
- 3: C1-N2-C3-O4 123°; N2-C3-O4-C5 171°; C3-O4-C5-C6 160°; C5-C6-C7-C8 50°; C6-C7-C8-C9 -104° | 4.18
- 4: C1-N2-C3-O4 177°; N2-C3-O4-C5 -98°; C3-O4-C5-C6 69°; C5-C6-C7-C8 68°; C6-C7-C8-C9 -107°; hydrogen bond N19-H···O4 2.18 Å | 8.00
- 5: C1-N2-C3-O4 -70°; N2-C3-O4-C5 -60°; C3-O4-C5-C6 -174°; C5-C6-C7-C8 60°; C6-C7-C8-C9 -113° | 8.36

CN(COCCCO)c1cccc(CO)c1

- 1: C1-N2-C3-O4 -131°; N2-C3-O4-C5 72°; C3-O4-C5-C6 -141°; O4-C5-C6-C7 59°; C5-C6-C7-O8 53° | 0.00
- 2: C1-N2-C3-O4 -80°; N2-C3-O4-C5 -179°; C3-O4-C5-C6 173°; O4-C5-C6-C7 -60°; C5-C6-C7-O8 74°; hydrogen bond O8-H···O4 2.05 Å | 0.89
- 3: C1-N2-C3-O4 -112°; N2-C3-O4-C5 62°; C3-O4-C5-C6 179°; O4-C5-C6-C7 -59°; C5-C6-C7-O8 73°; hydrogen bond O8-H···O4 1.99 Å | 1.55
- 4: C1-N2-C3-O4 -107°; N2-C3-O4-C5 61°; C3-O4-C5-C6 176°; O4-C5-C6-C7 -180°; C5-C6-C7-O8 61° | 2.55
- 5: C1-N2-C3-O4 -79°; N2-C3-O4-C5 -69°; C3-O4-C5-C6 178°; O4-C5-C6-C7 63°; C5-C6-C7-O8 64° | 2.55